Proton affinities (calculated, gas phase, 298.15 K, ±0.02 eV)

NS(=O)(=O)CCF:

ion formed: atom; proton affinity (eV)
NS(=O)(=[OH+])CCF: O; 8.240

COCC=NCC(C)C:

COCC=[NH+]CC(C)C: N; 10.082